## Electron affinities of radicals, calculated (gas phase, 298.15 K, machine-learned potential, ±2 kJ/mol)

radical,anion,electron affinity (kJ/mol)
[NH]C(=N)CCO,N=C([NH-])CCO,242.9
N=C(N)CC[O],N=C(N)CC[O-],253.6
[O]B(O)N1C=CC=CC1,[O-]B(O)N1C=CC=CC1,256.1
[CH2]C(=O)C(C)(C)C,[CH2-]C(=O)C(C)(C)C,180.9
N#C[CH]NC(=O)C(N)O,N#C[CH-]NC(=O)C(N)O,168.8
N#CC[N]C(=O)C(N)O,N#CC[N-]C(=O)C(N)O,371.6
N#CCNC(=O)[C](N)O,N#CCNC(=O)[C-](N)O,130.5
N#CCNC(=O)C([NH])O,N#CCNC(=O)C([NH-])O,211.0
N#CCNC(=O)C(N)[O],N#CCNC(=O)C(N)[O-],299.3
C[N]C1CCC1N(C)C,C[N-]C1CCC1N(C)C,87.0
C=C([O])CC(F)F,C=C([O-])CC(F)F,218.7
CC(CCl)CC[NH],CC(CCl)CC[NH-],98.8
O=C[C]1CC(O)C(=O)O1,O=C[C-]1CC(O)C(=O)O1,206.0
O=CC1C[C](O)C(=O)O1,O=CC1C[C-](O)C(=O)O1,159.2
[O]C1CC(C=O)OC1=O,O=CC1CC([O-])C(=O)O1,305.6
O=C([S])C1CCCN1,O=C([S-])C1CCCN1,271.1
O=C(S)[C]1CCCN1,O=C(S)[C-]1CCCN1,115.9